Distorted molecules, computed positions (Å), displacements from the relaxed shape (Å), forces (meV/Å, ±9) and work on the way back, half of force times distance (meV). Atoms in the order of the SMILES, hydrogens last

C#CCN(C)/C=C/C(=O)O

19
positions, displacements, forces, work
C -0.392 0.963 3.286 0.029 -0.041 -0.003 -2645 3348 2607 111
C 0.209 0.187 2.643 0.028 -0.026 0.035 1150 -2085 -1768 -12
C 0.865 -0.740 1.740 -0.001 0.012 0.004 -98 -1980 255 11
N 0.179 -0.909 0.440 -0.052 -0.020 0.002 3220 2242 -58 106
C -1.110 -1.421 0.445 0.000 0.012 0.015 -792 -1351 1044 0
C 0.591 -0.037 -0.547 0.001 -0.020 -0.007 -26 670 -901 4
C -0.136 0.289 -1.712 -0.015 -0.007 -0.067 3147 -521 3045 124
C 0.549 1.197 -2.612 0.066 -0.007 -0.002 -5583 -1175 -1179 179
O 1.565 1.732 -2.493 -0.015 0.021 0.049 4207 1765 268 6
O -0.338 1.496 -3.667 0.010 0.046 -0.014 -1739 -3552 3723 116
H -0.985 1.709 3.846 -0.043 0.004 -0.046 900 -1055 -685 6
H 0.930 -1.783 2.191 0.046 -0.056 -0.031 -129 1302 -287 35
H 1.890 -0.396 1.638 -0.007 0.046 0.055 65 -135 -592 20
H -1.163 -2.190 1.229 0.027 -0.007 0.018 -192 112 -379 6
H -1.874 -0.708 0.621 -0.012 -0.050 0.018 -773 1039 439 17
H -1.323 -1.838 -0.500 -0.020 0.068 0.031 -200 -806 -1076 42
H 1.633 0.438 -0.347 0.071 -0.007 0.070 -2047 -870 -639 92
H -1.100 -0.083 -1.869 0.010 -0.003 -0.021 -1085 -294 -485 0
H 0.101 2.032 -4.215 -0.031 -0.028 0.011 2619 3345 -3330 106

Sum of the work: 969 meV. Energy above the relaxed shape: 956 meV

NC[C@H]1CC[C@H]1OC(F)(F)F

21
positions, displacements, forces, work
N -0.135 -1.417 2.200 0.041 -0.029 0.049 -3998 2166 -3022 187
C 0.879 -0.751 1.358 -0.019 0.061 0.007 1331 -4539 271 150
C 0.510 0.571 0.945 -0.030 -0.022 0.044 1536 -345 -6801 169
C 1.682 1.217 -0.015 0.054 -0.004 -0.006 -3413 -85 303 93
C 0.851 0.744 -1.269 0.038 -0.033 -0.022 -244 2013 2041 60
C -0.393 0.633 -0.427 0.005 -0.025 -0.112 -320 1268 3802 230
O -1.274 -0.504 -0.514 -0.017 -0.018 -0.057 2194 831 1819 78
C -2.113 -0.411 -1.494 0.026 0.011 -0.035 -2041 -2926 1681 72
F -2.993 0.529 -1.352 -0.010 -0.081 -0.012 -1399 1494 150 54
F -2.784 -1.601 -1.463 0.066 -0.064 -0.001 -5 567 -648 18
F -1.531 -0.258 -2.600 0.022 0.039 0.056 1284 312 -3706 84
H -1.097 -1.499 1.563 -0.128 0.100 0.002 3376 -233 2413 225
H 0.139 -2.278 2.585 0.016 -0.020 0.017 310 -1227 51 -15
H 1.206 -1.444 0.464 0.032 -0.027 -0.015 -557 1357 1227 36
H 1.755 -0.732 2.018 -0.030 0.005 0.037 143 329 -289 7
H 0.222 1.113 1.712 0.005 -0.056 -0.054 -1628 2802 3519 178
H 2.641 0.834 0.119 0.011 0.025 0.027 1555 -735 164 -2
H 1.679 2.298 0.109 0.005 -0.004 0.019 58 -25 -188 2
H 1.126 -0.176 -1.613 0.004 0.028 -0.013 946 -2415 -916 26
H 0.767 1.438 -2.051 0.037 -0.019 0.038 59 783 -1195 29
H -1.012 1.594 -0.313 -0.002 0.035 -0.006 813 -1390 -674 23

Sum of the work: 1704 meV. Energy above the relaxed shape: 1701 meV

N[C@](O)(C=O)Cc1ccc(Cl)cc1

23
positions, displacements, forces, work
N -0.274 1.369 -1.740 0.002 0.062 -0.030 -1336 -2390 3733 131
C -0.299 -0.108 -1.695 -0.056 0.020 0.119 2500 -344 -4763 357
O 1.101 -0.644 -1.931 0.047 0.011 0.052 -1258 1265 1624 -20
C -1.154 -0.551 -2.900 -0.070 -0.054 0.129 1430 487 -2715 238
O -0.519 -1.143 -3.806 0.133 0.038 0.119 -2986 1158 1753 72
C -0.773 -0.837 -0.550 0.135 -0.088 0.024 -5459 13900 2274 953
C -0.216 -0.227 0.687 0.033 0.092 -0.020 1467 -6708 -5388 230
C 0.908 -0.920 0.993 -0.068 -0.055 -0.104 5681 990 6879 578
C 1.590 -0.581 2.310 -0.011 -0.131 0.045 -3645 1056 -3575 130
C 0.892 0.493 3.082 -0.103 -0.029 0.031 14912 -8479 3350 593
Cl 1.789 0.947 4.481 0.019 -0.097 -0.028 -135 438 648 32
C -0.107 0.964 2.679 0.114 -0.117 -0.008 -15678 9028 -3101 1409
C -0.775 0.575 1.462 0.059 -0.079 -0.052 -4238 6004 5344 501
H 0.293 1.563 -0.916 0.170 -0.033 -0.091 -174 700 -126 21
H 0.198 1.738 -2.501 -0.091 0.022 -0.058 1083 180 -1908 -8
H 1.145 -1.051 -2.781 0.100 0.076 0.048 -403 -324 -1060 58
H -2.270 -0.066 -2.990 -0.163 0.029 0.048 2385 -1518 143 213
H -0.867 -1.734 -0.600 -0.014 0.098 0.084 -171 -10612 -778 551
H -2.012 -0.431 -0.538 -0.052 0.028 0.021 2887 -1201 49 91
H 1.489 -1.609 0.437 0.041 0.001 -0.037 -291 -483 -1002 -12
H 2.573 -0.946 2.522 0.025 -0.075 -0.045 137 -207 434 0
H -0.716 1.836 3.334 -0.037 0.003 0.022 1821 -2416 -1767 57
H -1.811 1.002 1.301 -0.028 -0.084 0.076 1472 -526 -51 0

Sum of the work: 6177 meV. Energy above the relaxed shape: 5957 meV

COc1ccc([C@H](Br)Cc2ccccc2)cc1

32
positions, displacements, forces, work
C 4.491 0.963 0.627 0.007 -0.138 -0.086 1211 7348 3732 663
O 3.365 1.806 0.843 -0.002 -0.146 -0.042 -2500 3731 1859 309
C 2.033 1.749 0.239 -0.202 0.129 0.027 7630 -6591 -1485 1216
C 2.086 0.519 -0.510 -0.026 -0.003 0.121 -1598 -2114 -3654 197
C 0.846 0.107 -1.288 -0.047 -0.175 -0.021 5601 2739 3644 410
C -0.017 1.071 -1.042 0.183 -0.040 0.030 -8775 1516 -906 847
C -1.529 0.775 -1.686 -0.010 0.015 0.000 3995 1443 -406 9
Br -2.046 2.345 -2.711 0.153 0.091 0.066 -252 66 -265 25
C -2.514 0.427 -0.694 0.077 0.043 -0.031 1594 -2250 1116 4
C -2.047 -0.826 0.033 0.132 0.030 -0.054 -4466 -1770 -4121 210
C -1.524 -0.648 1.188 -0.043 0.122 -0.103 3574 -4966 5217 648
C -1.033 -2.083 1.758 0.020 -0.163 -0.188 4253 19228 8917 2363
C -1.397 -3.116 1.339 -0.080 0.055 -0.063 928 -16596 -250 486
C -1.997 -3.476 0.213 0.018 -0.207 0.011 -3803 11035 -3450 1195
C -2.604 -2.271 -0.497 -0.163 -0.155 -0.048 5254 1458 3867 634
C -0.116 2.223 -0.167 -0.059 0.007 0.060 3992 -3912 -2406 204
C 1.034 2.645 0.367 -0.108 0.173 -0.041 169 -5779 -3204 443
H 4.288 0.130 1.070 0.029 0.044 0.026 -484 -5547 1914 104
H 5.431 1.569 1.193 0.156 0.052 -0.135 -2600 -1768 -1316 160
H 4.629 1.097 -0.324 -0.177 0.018 0.006 1621 -806 -5545 167
H 3.014 -0.190 -0.934 0.073 -0.043 -0.128 -2033 2444 2161 265
H 0.870 -0.692 -1.965 0.069 -0.110 -0.051 -509 -877 -669 -48
H -1.345 -0.016 -2.390 0.047 0.031 0.013 -302 -288 -470 15
H -3.373 0.135 -1.119 0.160 -0.081 0.066 -3473 -534 -1927 320
H -2.730 1.147 0.014 0.005 -0.072 -0.009 -177 1768 1254 70
H -1.311 0.214 1.836 -0.049 0.010 0.126 -47 -233 -990 62
H -0.441 -1.813 2.868 0.071 0.023 -0.010 -1548 -1550 -3366 56
H -0.857 -4.041 1.891 0.128 0.024 -0.020 -1442 1646 -946 63
H -2.269 -4.225 -0.276 -0.041 0.014 -0.052 -1551 -7306 -2824 -54
H -3.001 -2.085 -1.457 -0.013 0.110 -0.077 -741 -916 -948 9
H -0.842 2.877 -0.139 0.049 -0.014 -0.059 -4441 2460 -175 121
H 1.195 3.292 1.007 -0.069 -0.035 -0.050 917 6919 5642 294

Sum of the work: 11467 meV. Energy above the relaxed shape: 11884 meV

CC#C/C=C/C=C/C=C\C(C)=O

24
positions, displacements, forces, work
C -4.340 4.649 -0.194 -0.072 -0.056 0.081 4574 1090 -8015 520
C -2.946 4.030 -0.574 0.067 0.061 -0.202 -17985 9613 622 372
C -2.048 3.434 -0.457 -0.072 0.083 -0.009 19056 -11931 23 1181
C -0.711 2.605 -0.656 0.029 -0.054 -0.111 -1567 14269 -2370 276
C -0.536 1.457 -0.376 0.045 0.103 -0.137 -198 -14487 5237 1109
C 0.722 0.646 -0.420 0.035 -0.035 -0.076 -7399 -5182 2608 138
C 0.666 -0.777 -0.123 -0.203 -0.155 -0.087 11571 11142 -6926 1737
C 2.178 -1.241 -0.402 0.011 -0.001 -0.240 -3150 -1570 3210 402
C 2.456 -2.437 0.181 -0.043 0.085 0.078 4518 -330 -2617 213
C 1.589 -3.566 0.430 0.003 0.016 -0.152 -2219 -1692 3243 263
C 2.203 -4.893 0.720 -0.025 0.035 -0.094 3225 -2401 834 122
O 0.380 -3.583 0.764 -0.018 -0.175 -0.019 1116 1719 -1430 147
H -5.068 4.006 0.120 -0.005 -0.057 0.021 -1634 -1205 898 -48
H -4.030 5.526 0.193 0.136 -0.025 -0.210 72 2515 2953 337
H -4.502 5.233 -1.316 0.065 0.147 -0.066 -834 -2038 2622 263
H 0.304 3.216 -0.961 0.186 -0.013 -0.075 -2897 -1098 460 280
H -1.420 0.690 0.166 0.013 -0.087 0.064 2139 2584 -1804 156
H 1.493 1.040 -0.861 -0.038 -0.229 -0.168 4406 1895 -2160 119
H 0.104 -1.370 0.287 0.058 -0.142 -0.024 -6351 -5857 4115 -182
H 3.089 -0.671 -0.578 0.127 -0.085 -0.069 -924 714 -493 72
H 3.674 -2.708 0.067 0.144 0.112 0.112 -3413 280 650 194
H 3.085 -4.831 1.609 0.066 0.007 0.050 -2095 152 -2583 133
H 1.436 -5.588 1.191 -0.044 0.051 0.040 899 954 -1066 17
H 2.710 -5.381 -0.232 0.019 -0.098 -0.125 -910 866 1987 175

Sum of the work: 7996 meV. Energy above the relaxed shape: 8351 meV